**Calculated reaction enthalpies from bond strengths (isolated molecules, 298.15 K, bond dissociation enthalpies in kJ/mol, ±2 kJ/mol)**

CCC1CCC(OC(C)=O)CC1 + hydrogen peroxide (OO) → peracetic acid (CC(=O)OO) + CCC1CCC(O)CC1
Broken: O-C in CCC1CCC(OC(C)=O)CC1 381.2, O-O in hydrogen peroxide (OO) 209.5
Formed: O-O in peracetic acid (CC(=O)OO) 191.6, C-O in CCC1CCC(O)CC1 401.9
ΔH = 590.7 - 593.5 = -2.8 kJ/mol

CCC1CCC(S)CC1 + chlorine (ClCl) → SC1CCC(CCl)CC1 + chloromethane (CCl)
Broken: C-C in CCC1CCC(S)CC1 374.3, Cl-Cl in chlorine (ClCl) 242.0
Formed: C-Cl in SC1CCC(CCl)CC1 357.7, C-Cl in chloromethane (CCl) 349.7
ΔH = 616.3 - 707.4 = -91.1 kJ/mol

COC(=O)C1CCC(C=O)CC1 + chlorine (ClCl) → O=CC1CCC(Cl)CC1 + COC(=O)Cl
Broken: C-C in COC(=O)C1CCC(C=O)CC1 388.4, Cl-Cl in chlorine (ClCl) 242.0
Formed: C-Cl in O=CC1CCC(Cl)CC1 359.2, C-Cl in COC(=O)Cl 359.7
ΔH = 630.4 - 718.9 = -88.5 kJ/mol